Relaxed molecules: calculated positions (Å); atoms in no particular order

{"atoms": ["H", "N", "H", "C", "H", "C", "C", "H", "H", "H", "O", "C", "C", "H", "H", "C", "C", "C", "H", "C"],
 "positions": [[-3.95, -0.414, 0.513], [-2.725, -1.859, 1.308], [-1.311, -3.158, 2.039], [-1.894, 0.183, 0.348], [2.555, 2.235, -0.469], [1.657, 0.185, -0.593], [0.563, 0.719, 0.27], [1.833, -0.814, -0.95], [0.841, 1.405, 1.071], [0.637, -1.743, 1.46], [2.721, 1.474, -2.413], [2.144, 1.485, -1.144], [-0.365, -1.408, 1.232], [3.661, 1.317, -2.316], [0.016, 1.117, -1.965], [-0.576, -0.18, 0.61], [0.691, 1.207, -1.135], [-1.458, -2.2, 1.556], [-2.119, 1.126, -0.133], [-2.92, -0.68, 0.71]]}

Bonds of each atom but hydrogen, with their lengths:
N2: C18 1.335, C20 1.336
C4: C16 1.392, H19 1.082, C20 1.389
C6: C7 1.492, H8 1.075, C12 1.494, C17 1.507
C7: C6 1.492, H9 1.091, C16 1.490, C17 1.493
O11: C12 1.394, H14 0.958
C12: H5 1.090, C6 1.494, O11 1.394, C17 1.479
C13: H10 1.081, C16 1.393, C18 1.388
C16: C4 1.392, C7 1.490, C13 1.393
C17: C6 1.507, C7 1.493, C12 1.479, H15 1.074
C18: N2 1.335, H3 1.083, C13 1.388
C20: H1 1.082, N2 1.336, C4 1.389

Aromatic bonds: N2:C18, N2:C20, C4:C16, C4:C20, C13:C16, C13:C18

C7 [C@@H]: H9, C16, C6 clockwise seen from C17

SMILES: O[C@H]1[C@@H]2[C@@H](c3ccncc3)[C@H]12

Atoms in the order of the SMILES: O11, C12, C17, C7, C16, C13, C18, N2, C20, C4, C6

{"atoms": ["O", "H", "H", "C", "H", "H", "H", "C", "O", "H", "H", "C", "H", "C", "Cl", "C", "C", "H", "H", "H", "C", "C", "C", "C", "H", "H"],
 "positions": [[-0.317, 0.188, 0.201], [0.198, -2.199, -0.225], [2.029, -3.808, 1.61], [-0.751, 1.309, -0.443], [-2.249, 4.35, -2.304], [-3.638, 2.338, -1.875], [1.199, 0.976, 1.371], [1.129, -3.683, 1.012], [0.045, -3.819, 1.92], [1.063, 2.473, -0.347], [0.1, 4.393, -1.529], [1.248, -1.172, 1.3], [-0.771, -3.803, 1.417], [-2.61, 2.369, -1.543], [2.888, -1.134, 2.027], [0.037, 2.431, -0.678], [1.133, -2.329, 0.328], [0.554, -1.303, 2.127], [-2.667, 0.395, -0.68], [1.715, 0.305, -0.193], [-1.832, 3.5, -1.784], [1.027, 0.177, 0.647], [-2.077, 1.278, -0.877], [-0.515, 3.522, -1.35], [1.111, -4.476, 0.262], [1.952, -2.279, -0.393]]}

Bonds of each atom but hydrogen, with their lengths:
O1: C4 1.364, C22 1.416
C4: O1 1.364, C16 1.391, C23 1.396
C8: H3 1.088, O9 1.421, C17 1.517, H25 1.092
O9: C8 1.421, H13 0.959
C12: Cl15 1.794, C17 1.515, H18 1.088, C22 1.515
C14: H6 1.081, C21 1.394, C23 1.385
Cl15: C12 1.794
C16: C4 1.391, H10 1.079, C24 1.395
C17: H2 1.094, C8 1.517, C12 1.515, H26 1.092
C21: H5 1.080, C14 1.394, C24 1.387
C22: O1 1.416, H7 1.092, C12 1.515, H20 1.093
C23: C4 1.396, C14 1.385, H19 1.080
C24: H11 1.081, C16 1.395, C21 1.387

Aromatic bonds: C4:C16, C4:C23, C14:C21, C14:C23, C16:C24, C21:C24

C12 [C@@H]: H18, Cl15, C22 clockwise seen from C17

SMILES: OCC[C@@H](Cl)COc1ccccc1

Atoms in the order of the SMILES: O9, C8, C17, C12, Cl15, C22, O1, C4, C16, C24, C21, C14, C23

{"atoms": ["H", "H", "C", "C", "H", "H", "H", "H", "N", "H", "C", "C", "O", "O", "H", "C", "H", "H", "C", "H", "C", "H", "H", "C", "H", "C", "C", "H", "C", "C"],
 "positions": [[1.599, 1.871, 1.38], [2.25, -3.317, -1.063], [-1.77, 2.184, 1.686], [1.158, -0.226, -1.797], [-3.186, 0.894, 0.718], [2.207, 0.104, 0.036], [-1.493, -0.505, -0.378], [-3.664, 3.198, 1.723], [0.326, -3.252, -1.777], [-0.102, 3.27, 2.48], [-2.136, 1.112, 0.87], [0.183, 0.582, 0.423], [0.547, -4.312, -2.343], [-0.772, -2.718, -1.699], [1.799, -1.782, -3.237], [-2.814, 3.015, 2.377], [-2.408, 3.975, 2.688], [0.142, -2.043, 0.399], [1.949, -1.463, -2.207], [-3.188, 2.507, 3.268], [-0.413, 2.442, 1.856], [1.829, -2.03, 0.887], [1.568, 0.695, -2.205], [0.549, 1.651, 1.234], [3.017, -1.291, -2.063], [1.222, -0.263, -0.263], [1.515, -2.532, -1.195], [0.123, -0.314, -2.127], [-1.179, 0.322, 0.249], [1.145, -1.771, 0.081]]}

Bonds of each atom but hydrogen, with their lengths:
C3: C11 1.396, C16 1.503, C21 1.392
C4: C19 1.524, H23 1.088, C26 1.536, H28 1.090
N9: O13 1.222, O14 1.223, C27 1.507
C11: C3 1.396, H5 1.083, C29 1.388
C12: C24 1.391, C26 1.505, C29 1.397
O13: N9 1.222
O14: N9 1.223
C16: C3 1.503, H8 1.088, H17 1.088, H20 1.092
C19: C4 1.524, H15 1.089, H25 1.091, C27 1.535
C21: C3 1.392, H10 1.082, C24 1.392
C24: H1 1.083, C12 1.391, C21 1.392
C26: C4 1.536, H6 1.093, C12 1.505, C30 1.549
C27: H2 1.083, N9 1.507, C19 1.535, C30 1.531
C29: H7 1.084, C11 1.388, C12 1.397
C30: H18 1.087, H22 1.088, C26 1.549, C27 1.531

Double bond: N9=O13
Aromatic bonds: C3:C11, C3:C21, C11:C29, C12:C24, C12:C29, C21:C24

C27 [C@H]: H2, N9, C30 anticlockwise seen from C19

SMILES: Cc1ccc([C@@H]2CC[C@H]([N+](=O)[O-])C2)cc1

Atoms in the order of the SMILES: C16, C3, C11, C29, C12, C26, C4, C19, C27, N9, O13, O14, C30, C24, C21